Electron affinities of radicals (computed, gas phase, 298.15 K, ±2 kJ/mol)

radical                  anion                     electron affinity (kJ/mol)
[CH2]S(=O)(=O)C#CCC(C)C  [CH2-]S(=O)(=O)C#CCC(C)C  240